Distorted molecules: calculated positions (Å), relaxed positions (Å), forces (eV/Å, ±0.009) and work on the way back, half of force times distance (eV); atoms in the order of the SMILES, hydrogens last

## CC#CCNC(=O)CBr

17
positions, relaxed positions, forces, work
C 0.84 3.74 -0.24 0.87 3.75 -0.28 0.35 0.35 -0.69 0.02
C 0.33 2.42 0.21 0.38 2.46 0.19 -0.27 -0.53 0.55 -0.02
C -0.07 1.35 0.64 -0.03 1.40 0.59 1.91 4.54 -1.81 0.20
C -0.56 0.15 1.10 -0.53 0.10 1.05 3.59 -4.04 1.23 0.12
N -0.28 -0.93 0.12 -0.21 -0.92 0.07 2.32 3.06 -2.22 0.15
C -0.60 -2.17 0.32 -0.60 -2.19 0.29 0.68 -1.42 -3.07 0.06
O -1.18 -2.55 1.27 -1.23 -2.54 1.27 -2.04 -1.68 3.45 0.04
C -0.27 -3.21 -0.79 -0.26 -3.25 -0.75 0.01 -1.94 0.07 0.04
Br 0.84 -2.64 -2.30 0.82 -2.67 -2.26 -0.24 0.05 0.29 0.01
H 1.66 3.56 -0.99 1.63 3.61 -1.06 -0.88 0.19 0.55 0.00
H 1.33 4.32 0.58 1.33 4.31 0.53 -0.72 -0.57 -0.54 0.02
H 0.03 4.35 -0.74 0.06 4.34 -0.70 1.04 -0.79 0.72 0.03
H -0.03 -0.14 2.08 -0.08 -0.16 2.01 -1.40 0.39 -1.22 0.07
H -1.56 0.18 1.09 -1.61 0.14 1.20 -4.03 0.11 1.18 0.16
H 0.29 -0.71 -0.72 0.32 -0.69 -0.75 -0.79 -0.18 1.17 -0.03
H -1.17 -3.75 -1.24 -1.18 -3.64 -1.16 0.96 1.33 0.77 0.10
H 0.31 -4.05 -0.30 0.29 -4.04 -0.25 -0.50 1.13 -0.43 0.00

Sum of the work: 0.98 eV. Energy above the relaxed shape: 0.98 eV

## C/N=C(/C[C@H]1CO1)C(=O)O

19
positions, relaxed positions, forces, work
C 1.40 -2.27 0.04 1.43 -2.19 0.05 2.31 0.64 6.65 0.09
N 1.40 -0.89 0.14 1.31 -0.75 0.17 -1.15 3.32 -0.29 0.28
C 0.38 -0.31 0.56 0.28 -0.22 0.68 -2.80 0.33 2.25 0.29
C 0.26 1.20 0.72 0.19 1.28 0.78 -2.36 -2.61 3.80 0.09
C -0.33 1.79 -0.37 -0.40 1.94 -0.45 -2.87 6.24 -8.34 0.90
C -0.22 1.29 -1.86 -0.27 1.37 -1.78 -14.48 26.23 4.86 1.61
O -1.53 1.24 -1.03 -1.51 1.26 -1.06 2.53 0.10 0.01 0.03
C -0.91 -1.11 1.35 -0.90 -1.01 1.23 -4.73 18.78 -25.10 2.42
O -0.66 -1.71 2.12 -0.78 -1.79 2.13 4.17 -16.88 21.41 0.53
O -2.18 -0.74 0.55 -2.08 -0.77 0.65 1.09 -2.96 3.93 0.30
H 2.33 -2.37 0.81 2.17 -2.53 0.76 -2.21 -1.40 -1.50 0.33
H 0.49 -2.76 0.27 0.50 -2.74 0.23 -0.70 -0.87 0.27 -0.02
H 1.79 -2.39 -0.83 1.80 -2.42 -0.95 2.22 -2.08 -5.69 0.38
H 1.18 1.54 0.87 1.21 1.66 0.92 3.60 1.63 0.49 0.16
H -0.41 1.62 1.57 -0.40 1.57 1.65 1.16 -1.51 -0.61 0.02
H -0.44 3.11 -0.43 -0.55 3.01 -0.37 0.40 -4.05 0.71 0.20
H -0.38 2.10 -2.61 -0.32 2.02 -2.64 0.76 -1.38 0.56 0.07
H 0.14 0.60 -1.90 0.27 0.44 -1.91 12.29 -24.39 -2.58 2.76
H -1.98 -0.05 -0.07 -1.96 -0.10 -0.06 0.76 0.85 -0.81 -0.02

Sum of the work: 10.43 eV. Energy above the relaxed shape: 9.17 eV

## CO[C@H](O)CC(=O)COc1ccccc1

29
positions, relaxed positions, forces, work
C -0.65 -3.56 2.75 -0.65 -3.56 2.72 1.33 -0.28 -0.84 0.01
O -0.59 -2.44 1.88 -0.58 -2.43 1.87 0.10 -0.07 0.00 0.00
C 0.67 -1.85 1.86 0.69 -1.82 1.88 0.84 0.16 1.50 0.03
O 1.03 -1.30 3.14 1.03 -1.33 3.14 1.21 -2.94 -1.30 0.04
C 0.62 -0.78 0.82 0.62 -0.74 0.81 1.99 2.77 1.59 0.05
C -0.48 0.19 1.15 -0.50 0.21 1.15 -1.17 0.23 0.41 0.01
O -0.56 0.77 2.22 -0.55 0.80 2.21 0.33 -0.07 -0.16 0.00
C -1.65 0.34 0.18 -1.65 0.36 0.16 0.81 0.78 -0.62 0.01
O -1.27 0.13 -1.17 -1.29 0.16 -1.18 0.12 0.11 -0.69 0.00
C -0.48 1.09 -1.78 -0.48 1.10 -1.75 0.06 0.70 1.98 0.03
C -0.04 2.25 -1.11 -0.02 2.24 -1.10 -0.15 -0.70 -0.06 0.00
C 0.82 3.13 -1.80 0.82 3.13 -1.78 -0.88 1.69 4.04 0.04
C 1.17 2.92 -3.04 1.19 2.89 -3.09 1.23 -1.42 -5.66 0.18
C 0.69 1.75 -3.75 0.72 1.74 -3.74 0.78 1.58 2.01 0.01
C -0.07 0.83 -3.09 -0.11 0.85 -3.07 -0.62 0.25 0.37 0.02
H 0.11 -4.32 2.44 0.09 -4.31 2.43 -0.46 0.39 0.16 0.01
H -1.61 -3.97 2.64 -1.64 -3.98 2.61 -1.03 -0.49 -0.05 0.02
H -0.46 -3.28 3.76 -0.47 -3.28 3.76 0.09 0.26 0.73 0.00
H 1.47 -2.56 1.63 1.45 -2.57 1.63 -0.26 -0.11 0.12 0.00
H 0.52 -0.55 3.24 0.54 -0.51 3.27 -1.52 2.40 0.44 0.04
H 1.60 -0.16 0.83 1.56 -0.18 0.81 -1.48 -1.16 0.02 0.04
H 0.48 -1.16 -0.11 0.47 -1.19 -0.16 -0.31 -1.07 -2.39 0.08
H -2.38 -0.42 0.40 -2.36 -0.43 0.40 -0.25 -0.33 0.16 0.00
H -2.08 1.34 0.30 -2.13 1.33 0.32 -0.01 -0.22 0.13 0.00
H -0.28 2.49 -0.06 -0.29 2.46 -0.08 -0.03 -0.30 -0.65 0.01
H 1.16 4.05 -1.26 1.17 4.01 -1.27 -0.26 -0.90 -0.45 0.02
H 1.84 3.60 -3.63 1.83 3.58 -3.61 -0.68 -0.50 0.88 0.02
H 1.00 1.53 -4.72 1.00 1.54 -4.76 0.39 -0.01 -1.31 0.03
H -0.45 -0.03 -3.57 -0.48 -0.04 -3.56 -0.17 -0.73 -0.35 0.00

Sum of the work: 0.71 eV. Energy above the relaxed shape: 0.71 eV